Relaxed molecules: computed positions (Å); atoms in no particular order

atom x y z
C1 -1.952 -3.423 0.902
C2 -1.672 -1.223 -0.776
H3 -0.342 -2.580 2.026
N4 -4.569 -5.084 -0.736
H5 -2.061 -4.284 1.543
H6 1.840 4.650 -0.796
C7 -2.633 -2.180 -1.056
H8 -1.579 -0.357 -1.418
C9 0.467 0.059 1.945
H10 0.456 3.607 -0.381
C11 -0.837 -1.347 0.339
S12 1.568 2.860 -2.386
H13 2.892 2.354 1.364
C14 2.625 1.870 -1.296
C15 -3.767 -4.281 -0.503
C16 0.191 -0.325 0.629
C17 1.432 1.020 2.206
H18 -0.096 -0.376 2.760
C19 -0.994 -2.459 1.172
H20 3.436 2.495 -0.920
C21 2.137 1.606 1.158
H22 1.631 1.321 3.225
C23 -2.776 -3.286 -0.216
C24 1.001 4.082 -1.194
H25 -3.280 -2.074 -1.916
H26 0.335 4.757 -1.725
C27 1.879 1.235 -0.158
H28 0.704 -0.019 -1.434
C29 0.903 0.272 -0.410
H30 3.062 1.112 -1.946

SMILES: CSCc1cccc(-c2ccc(C#N)cc2)c1


atom x y z
H1 -0.589 -1.557 0.417
H2 -2.352 0.744 0.681
C3 0.888 1.079 1.054
N4 -1.685 0.043 -1.491
H5 0.003 -1.976 -1.182
H6 -1.908 0.907 -1.971
H7 -0.508 2.128 -0.148
H8 1.771 -2.056 0.694
H9 2.212 -1.132 -0.718
N10 -1.516 0.955 1.214
H11 1.095 1.911 1.714
C12 -0.401 1.127 0.286
H13 -1.341 0.151 1.806
H14 -1.702 -0.689 -2.190
H15 0.402 0.491 -1.584
C16 -0.361 0.127 -0.880
C17 0.084 -1.237 -0.383
C18 1.741 0.055 0.984
C19 1.518 -1.159 0.127
H20 2.652 0.087 1.569

SMILES: N[C@H]1C=CCC[C@H]1N


atom x y z
H1 1.474 0.381 -2.278
O2 -0.557 0.174 -1.321
O3 -0.968 -1.281 2.082
H4 0.644 -1.040 -0.056
C5 -1.333 -0.752 0.809
H6 -0.896 -2.908 0.714
H7 3.011 2.666 -0.346
C8 -0.194 -0.348 -0.052
C9 -1.564 -2.160 1.123
H10 -0.654 1.771 0.088
H11 -2.173 -0.066 0.816
H12 -2.564 -2.492 1.367
O13 2.093 0.971 -1.834
B14 1.496 1.535 -0.753
O15 2.133 2.473 -0.011
C16 0.053 1.074 -0.347

SMILES: OB(O)[C@H]1O[C@@H]1[C@H]1CO1